Bonds broken and formed (computed, isolated molecules, 298.15 K, bond dissociation enthalpies in kcal/mol, machine-learned potential, ±0.5 kcal/mol):

O=CC=CC[N+](=O)[O-] + bromine (BrBr) → O=CBr + O=[N+]([O-])CC=CBr: ΔH -5.5 kcal/mol
  broken: C-C in O=CC=CC[N+](=O)[O-] 96.4, Br-Br in bromine (BrBr) 46.0
  formed: C-Br in O=CBr 67.7, C-Br in O=[N+]([O-])CC=CBr 80.2

O=CCC=CC(=O)O + hydrogen peroxide (OO) → O=C(O)C=CCC(=O)O + water (O): ΔH -88.2 kcal/mol
  broken: C-H in O=CCC=CC(=O)O 89.7, O-O in hydrogen peroxide (OO) 50.1
  formed: C-O in O=C(O)C=CCC(=O)O 109.4, H-O in water (O) 118.6